Distorted molecules: calculated positions (Å), displacements from the relaxed shape (Å), forces (eV/Å, ±0.009) and work on the way back, half of force times distance (eV); atoms in the order of the SMILES, hydrogens last

## O=C(CS)/N=C/CCO

atom	x (Å)	y (Å)	z (Å)	dx (Å)	dy (Å)	dz (Å)	Fx (eV/Å)	Fy (eV/Å)	Fz (eV/Å)	work (eV)
O1	0.07	-1.30	-2.51	0.00	0.00	0.00	0.03	-0.04	-0.16	0.00
C2	-0.60	-0.83	-1.62	0.00	0.00	0.00	-0.25	-0.13	0.09	0.00
C3	-2.10	-0.68	-1.69	0.00	0.00	0.00	-0.03	0.01	-0.04	0.00
S4	-2.62	1.04	-1.50	0.00	0.00	0.00	-0.01	0.00	0.00	0.00
N5	-0.06	-0.42	-0.37	0.00	0.00	0.00	2.92	1.68	-1.45	0.00
C6	1.10	0.25	-0.55	0.05	0.03	-0.12	-5.27	-2.79	9.03	0.72
C7	1.76	0.68	0.80	0.00	0.00	0.00	0.30	0.16	-1.73	0.00
C8	0.99	0.45	2.08	0.00	0.00	0.00	-0.30	-0.14	-0.41	0.00
O9	0.77	-0.92	2.35	0.00	0.00	0.00	-0.01	-0.03	0.08	0.00
H10	-2.57	-1.30	-0.93	0.00	0.00	0.00	0.00	-0.01	0.02	0.00
H11	-2.43	-1.00	-2.68	0.00	0.00	0.00	-0.02	-0.01	-0.01	0.00
H12	-2.27	1.15	-0.21	0.00	0.00	0.00	0.00	0.00	-0.01	0.00
H13	1.50	0.44	-1.40	0.00	0.00	0.00	2.41	1.21	-5.56	0.00
H14	2.00	1.74	0.68	0.00	0.00	0.00	0.08	0.03	0.17	0.00
H15	2.72	0.15	0.84	0.00	0.00	0.00	0.04	0.03	0.08	0.00
H16	1.56	0.84	2.92	0.00	0.00	0.00	0.06	0.01	-0.08	0.00
H17	0.04	0.99	2.04	0.00	0.00	0.00	0.02	-0.01	0.01	0.00
H18	0.20	-1.24	1.64	0.00	0.00	0.00	0.01	0.02	-0.03	0.00

Sum of the work: 0.72 eV. Energy above the relaxed shape: 0.66 eV

## Oc1ccnc(-c2ccncc2)n1

atom	x (Å)	y (Å)	z (Å)	dx (Å)	dy (Å)	dz (Å)	Fx (eV/Å)	Fy (eV/Å)	Fz (eV/Å)	work (eV)
O1	1.37	-2.76	2.11	-0.14	0.13	0.16	-2.10	-0.86	-2.92	0.14
C2	1.16	-1.43	1.72	-0.10	0.16	0.00	4.20	-3.80	4.27	0.51
C3	1.99	-0.72	2.68	0.21	-0.08	0.08	-6.86	6.12	-7.77	1.28
C4	1.48	0.74	2.38	0.00	0.07	0.08	-2.27	-3.25	-4.74	0.30
N5	0.63	1.26	1.32	-0.11	0.23	0.09	2.75	-6.39	2.41	0.78
C6	0.25	-0.04	0.47	-0.06	-0.08	0.01	-4.12	21.78	-3.48	0.77
C7	-0.52	0.47	-0.78	-0.01	0.07	-0.06	1.17	-1.51	4.10	0.18
C8	-1.08	-0.49	-1.57	-0.08	0.09	0.01	4.24	-4.13	4.05	0.34
C9	-1.67	-0.29	-2.66	0.09	-0.11	0.01	-1.19	13.66	-0.18	0.81
N10	-2.08	1.13	-2.98	-0.03	0.04	-0.02	2.59	0.20	3.16	0.07
C11	-1.55	2.13	-1.99	0.02	0.11	0.14	-2.09	-4.70	-5.19	0.64
C12	-0.83	1.76	-0.90	-0.03	0.03	0.10	-1.17	-0.77	-2.51	0.12
N13	0.46	-1.13	0.58	-0.08	0.14	-0.09	4.88	-16.50	5.01	1.58
H14	0.94	-3.38	1.45	-0.13	0.00	0.21	0.69	1.12	1.12	-0.07
H15	2.38	-0.87	3.60	0.01	0.06	0.14	1.33	-1.37	2.52	-0.14
H16	1.84	1.45	2.96	0.01	-0.03	0.04	1.50	3.54	2.81	-0.01
H17	-0.80	-1.53	-1.48	0.00	0.09	-0.08	0.11	0.04	1.00	0.04
H18	-2.15	-0.84	-3.19	0.00	0.08	0.17	-4.93	-7.01	-6.50	0.83
H19	-1.53	3.11	-2.36	0.28	0.07	0.01	-0.76	1.11	-0.17	0.07
H20	-0.45	2.58	-0.49	-0.01	0.07	-0.13	2.04	2.74	3.00	0.11

Sum of the work: 8.33 eV. Energy above the relaxed shape: 8.41 eV

## C/C(=C\CF)B(O)O

atom	x (Å)	y (Å)	z (Å)	dx (Å)	dy (Å)	dz (Å)	Fx (eV/Å)	Fy (eV/Å)	Fz (eV/Å)	work (eV)
C1	-1.05	0.72	-0.94	0.04	0.00	-0.02	15.23	10.10	7.28	-0.23
C2	-0.01	0.32	0.06	0.10	0.16	-0.01	1.23	-6.69	-0.18	0.47
C3	0.65	-0.95	-0.17	0.02	-0.03	0.06	0.08	2.50	-0.03	0.04
C4	0.57	-1.54	-1.58	0.02	0.10	-0.04	-0.48	-13.82	12.60	0.95
F5	1.53	-2.71	-1.60	0.08	-0.02	-0.04	-0.83	2.58	-0.59	0.05
B6	0.13	0.81	1.48	0.05	-0.02	0.01	1.62	-0.08	0.06	-0.04
O7	1.05	0.33	2.44	0.05	0.03	0.11	-1.04	-3.00	-7.11	0.46
O8	-0.61	1.90	1.59	0.09	-0.02	-0.17	0.43	2.38	7.17	0.61
H9	-1.65	0.24	-1.23	0.03	0.30	0.17	-12.74	-14.37	-8.01	3.03
H10	-1.77	1.37	-0.73	0.01	-0.05	-0.29	-2.13	4.30	2.68	0.51
H11	-0.46	1.24	-1.60	0.11	-0.03	0.12	0.71	0.86	-2.58	0.13
H12	1.50	-1.38	0.54	0.16	-0.06	0.06	-2.17	1.01	-1.54	0.25
H13	0.61	-0.93	-2.17	-0.19	0.05	0.21	2.77	11.57	-11.73	1.21
H14	-0.29	-2.09	-1.92	0.15	-0.04	-0.21	-1.04	-0.23	0.97	0.18
H15	1.02	0.75	3.19	-0.05	0.01	0.01	-0.12	3.25	6.00	-0.05
H16	-0.38	2.15	2.73	0.18	-0.15	0.11	-1.52	-0.35	-4.98	0.38

Sum of the work: 7.94 eV. Energy above the relaxed shape: 7.34 eV

## CCC[C@@H](Cl)[C@H]1CO1

atom	x (Å)	y (Å)	z (Å)	dx (Å)	dy (Å)	dz (Å)	Fx (eV/Å)	Fy (eV/Å)	Fz (eV/Å)	work (eV)
C1	-2.48	-0.19	-1.51	-0.03	0.01	0.04	1.10	0.15	-2.87	0.07
C2	-1.59	-0.74	-0.46	-0.02	-0.01	-0.03	-0.60	2.32	3.35	0.06
C3	-0.22	-0.08	-0.44	-0.03	0.03	0.02	0.77	-2.33	-0.64	0.05
C4	0.68	-0.49	0.70	-0.03	0.03	0.00	0.61	-0.68	0.19	0.02
Cl5	1.06	-2.27	0.64	0.02	0.01	0.00	-0.23	0.05	-0.07	0.00
C6	2.01	0.20	0.70	-0.01	-0.01	0.02	0.34	-0.09	-2.40	0.03
C7	2.13	1.45	1.41	-0.03	-0.03	0.02	0.89	1.71	-0.75	0.05
O8	2.74	0.29	1.89	0.01	0.01	-0.01	0.11	-0.92	1.05	0.01
H9	-1.99	-0.43	-2.53	0.02	-0.02	0.00	-0.91	0.40	1.40	0.01
H10	-3.45	-0.64	-1.51	-0.01	0.01	0.02	-0.64	-0.26	0.05	0.00
H11	-2.57	0.89	-1.48	0.00	0.01	-0.01	-0.01	-0.12	0.19	0.00
H12	-2.07	-0.51	0.58	-0.03	0.02	0.04	0.73	-0.44	-1.52	0.05
H13	-1.52	-1.78	-0.49	-0.04	0.04	0.02	0.28	-1.72	-0.25	0.04
H14	-0.27	0.95	-0.43	0.01	-0.03	-0.02	-0.48	2.21	0.21	0.04
H15	0.30	-0.31	-1.39	-0.02	0.04	0.01	-0.04	-0.11	0.17	0.00
H16	0.24	-0.35	1.68	0.02	-0.01	0.02	-0.30	0.09	0.14	0.00
H17	2.64	0.02	-0.24	0.00	0.00	-0.05	-0.87	0.27	1.31	0.03
H18	2.85	2.22	1.07	-0.02	0.01	0.04	-0.46	-0.39	0.05	0.00
H19	1.30	1.86	1.95	-0.02	-0.01	0.00	-0.32	-0.13	0.41	0.00

Sum of the work: 0.45 eV. Energy above the relaxed shape: 0.46 eV

## CC(=O)/C=C/C(=O)CC(C)=O

atom	x (Å)	y (Å)	z (Å)	dx (Å)	dy (Å)	dz (Å)	Fx (eV/Å)	Fy (eV/Å)	Fz (eV/Å)	work (eV)
C1	-1.26	-3.23	0.88	0.12	-0.02	-0.04	-6.23	0.36	1.59	0.41
C2	-1.60	-1.82	1.35	0.00	-0.02	-0.02	2.59	1.35	-0.21	0.01
O3	-2.54	-1.46	2.02	0.00	0.01	-0.05	-0.40	-0.64	-0.13	0.00
C4	-0.51	-0.75	0.97	0.08	0.04	0.06	-1.69	-3.95	-0.74	0.17
C5	-0.74	0.50	1.16	-0.01	0.00	-0.04	0.95	1.66	1.00	0.02
C6	0.20	1.53	0.76	0.01	-0.04	0.03	0.37	1.49	-1.98	0.06
O7	-0.11	2.71	0.83	0.00	-0.03	-0.04	0.10	-0.16	0.44	0.01
C8	1.53	1.20	0.00	0.05	0.03	-0.04	-3.44	-3.48	-0.15	0.14
C9	1.22	0.88	-1.52	0.01	-0.01	-0.08	-0.04	0.42	3.84	0.16
C10	1.00	2.03	-2.32	-0.05	-0.07	0.00	1.26	1.62	-2.18	0.09
O11	1.11	-0.25	-1.84	-0.01	-0.01	0.01	-0.08	-1.72	-1.08	0.00
H12	-1.32	-3.29	-0.16	0.01	-0.04	0.01	0.51	0.02	-1.56	0.01
H13	-0.42	-3.60	1.31	0.00	-0.03	0.02	2.52	-0.89	0.97	-0.02
H14	-2.20	-3.82	1.26	-0.02	0.03	-0.01	2.03	0.69	-0.62	0.01
H15	0.25	-1.10	0.32	0.01	0.05	0.02	0.90	-0.25	-0.27	0.00
H16	-1.55	0.77	1.78	0.04	-0.07	0.01	-1.10	0.68	0.45	0.04
H17	1.91	0.30	0.45	-0.01	0.01	-0.03	0.42	-0.45	-0.11	0.00
H18	2.15	1.95	0.19	-0.01	-0.07	0.05	2.52	3.31	0.37	0.12
H19	1.97	2.56	-2.42	-0.06	-0.02	0.01	0.02	-0.44	-0.38	0.00
H20	0.60	1.80	-3.30	-0.08	0.00	-0.01	0.01	-0.11	-0.32	0.00
H21	0.47	2.84	-1.90	0.08	0.01	-0.05	-1.23	0.51	1.05	0.07

Sum of the work: 1.28 eV. Energy above the relaxed shape: 1.29 eV

## COC[C@@H](O)[C@@H](O)C(C)=O

atom	x (Å)	y (Å)	z (Å)	dx (Å)	dy (Å)	dz (Å)	Fx (eV/Å)	Fy (eV/Å)	Fz (eV/Å)	work (eV)
C1	-1.47	-1.36	-1.86	0.02	0.13	-0.19	4.58	-5.80	12.26	1.50
O2	-0.65	-0.49	-1.13	-0.11	0.07	0.09	6.23	-11.67	-6.37	1.04
C3	-1.09	0.49	-0.65	0.05	-0.09	0.00	-7.70	12.89	6.18	0.77
C4	0.00	1.44	0.21	0.05	0.03	0.21	-2.50	2.84	-13.83	1.47
O5	-0.61	2.69	0.35	-0.03	0.03	-0.05	-1.15	-1.25	4.85	0.12
C6	0.55	0.83	1.23	-0.01	0.10	0.00	6.45	-4.33	7.98	0.25
O7	-0.38	0.64	2.21	0.04	-0.01	-0.02	-0.46	-2.07	2.10	0.02
C8	1.18	-0.55	0.98	0.04	0.11	0.02	-0.49	-5.66	0.34	0.32
C9	2.41	-0.78	-0.23	0.12	0.00	-0.24	0.46	-3.28	10.67	1.25
O10	0.75	-1.62	1.69	0.06	-0.02	0.11	2.17	6.07	-3.20	0.17
H11	-1.02	-2.29	-2.05	-0.07	0.05	0.02	1.06	-0.59	-0.78	0.06
H12	-2.05	-0.99	-2.42	0.07	0.07	0.04	-7.54	5.20	-7.84	0.24
H13	-2.39	-1.97	-0.76	-0.25	-0.15	0.09	1.90	1.67	-2.71	0.48
H14	-1.66	1.23	-1.37	-0.02	0.04	0.04	1.53	-0.51	0.54	0.01
H15	-2.04	0.30	-0.02	-0.16	0.01	-0.13	0.95	-0.16	0.43	0.10
H16	0.70	1.61	-0.84	-0.03	-0.01	-0.11	-0.85	-0.52	3.22	0.16
H17	-0.99	2.47	1.31	0.08	-0.03	0.10	0.53	1.65	-2.81	0.14
H18	1.61	1.34	1.75	0.22	-0.02	0.18	-2.55	-0.58	-1.48	0.41
H19	-0.22	-0.35	2.53	0.25	-0.06	0.08	-0.56	2.45	-0.88	0.18
H20	3.15	-0.10	0.36	0.09	-0.05	0.11	-0.72	-1.16	-2.28	0.13
H21	1.85	-0.55	-1.01	-0.08	0.02	-0.01	-1.45	1.00	-4.16	-0.09
H22	2.53	-2.03	0.20	-0.16	-0.25	0.15	0.14	3.80	-2.23	0.65

Sum of the work: 9.40 eV. Energy above the relaxed shape: 9.59 eV